**Electron affinities of radicals (computed, gas phase, 298.15 K, machine-learned potential, ±2 kJ/mol)**

| radical | anion | electron affinity (kJ/mol) |
| --- | --- | --- |
| CN(C)C1CC[C](S(C)(=O)=O)CC1S(C)(=O)=O | CN(C)C1CC[C-](S(C)(=O)=O)CC1S(C)(=O)=O | 208.3 |
| [CH2]S(=O)(=O)C1CCC(N(C)C)C(S(C)(=O)=O)C1 | [CH2-]S(=O)(=O)C1CCC(N(C)C)C(S(C)(=O)=O)C1 | 250.4 |
| CN(C)C1CCC(S(C)(=O)=O)C[C]1S(C)(=O)=O | CN(C)C1CCC(S(C)(=O)=O)C[C-]1S(C)(=O)=O | 229.4 |
| [CH2]S(=O)(=O)C1CC(S(C)(=O)=O)CCC1N(C)C | [CH2-]S(=O)(=O)C1CC(S(C)(=O)=O)CCC1N(C)C | 239.9 |
| CC(C)(C)N1CC([S])CC1=O | CC(C)(C)N1CC([S-])CC1=O | 246.0 |
| CC(C)(C)N1CC(S)[CH]C1=O | CC(C)(C)N1CC(S)[CH-]C1=O | 187.4 |
| O=C([CH]C1CC1)Nc1cccc(O)c1 | O=C([CH-]C1CC1)Nc1cccc(O)c1 | 176.7 |
| O=C(CC1CC1)[N]c1cccc(O)c1 | O=C(CC1CC1)[N-]c1cccc(O)c1 | 271.6 |
| [O]c1cccc(NC(=O)CC2CC2)c1 | O=C(CC1CC1)Nc1cccc([O-])c1 | 250.8 |
| CCC1=Nc2ccc(Cc3ccccc3)cc2[N]1 | CCc1nc2ccc(Cc3ccccc3)cc2[n-]1 | 297.8 |
| N#C[C](CO)OP(=O)(O)O | N#C[C-](CO)OP(=O)(O)O | 248.7 |
| N#CC(CO)OP([O])(=O)O | N#CC(CO)OP(=O)([O-])O | 502.6 |
| [CH2]C(=O)NCC=CC(=O)OO | [CH2-]C(=O)NCC=CC(=O)OO | 223.4 |
| CC(=O)[N]CC=CC(=O)OO | CC(=O)[N-]CC=CC(=O)OO | 311.7 |
| CC(=O)NCC=CC(=O)O[O] | CC(=O)NCC=CC(=O)O[O-] | 261.7 |